## Conformers of N#CCC(O)(O)C[C@H]1CO1 (calculated, gas phase, atoms numbered as in the SMILES, hydrogens last, ±0.1 kcal/mol)

conformer	shape	relative energy (kcal/mol)
1	C2-C3-C4-O5 -173°; C3-C4-O5-H13 -81°; C3-C4-O6-H14 -157°; C3-C4-C7-C8 -175°; C4-C7-C8-C9 -130°; hydrogen bond O6-H···O10 1.93 Å	0.00
2	C2-C3-C4-O5 -178°; C3-C4-O5-H13 -159°; C3-C4-O6-H14 -73°; C3-C4-C7-C8 -177°; C4-C7-C8-C9 -131°; hydrogen bond O5-H···O10 1.95 Å	0.00
3	C2-C3-C4-O5 -64°; C3-C4-O5-H13 -162°; C3-C4-O6-H14 -68°; C3-C4-C7-C8 -175°; C4-C7-C8-C9 -131°; hydrogen bond O5-H···O10 1.98 Å	0.19
4	C2-C3-C4-O5 60°; C3-C4-O5-H13 69°; C3-C4-O6-H14 165°; C3-C4-C7-C8 -173°; C4-C7-C8-C9 -39°; hydrogen bond O6-H···O10 1.85 Å	0.62
5	C2-C3-C4-O5 176°; C3-C4-O5-H13 74°; C3-C4-O6-H14 163°; C3-C4-C7-C8 -174°; C4-C7-C8-C9 -37°; hydrogen bond O6-H···O10 1.84 Å	0.95